A relaxed molecule, computed positions (Å). Atoms in the order of the SMILES, hydrogens last

atom  x (Å)   y (Å)   z (Å)
N1    1.203   -0.457  1.879
C2    0.851   0.878   2.072
C3    0.939   1.857   1.163
C4    1.405   1.674   -0.251
C5    0.263   1.436   -1.258
C6    -0.422  0.123   -1.012
C7    -1.574  0.040   -0.230
C8    -2.142  -1.193  0.073
C9    -1.566  -2.365  -0.404
C10   -0.423  -2.296  -1.197
C11   0.140   -1.061  -1.497
H12   0.762   -1.087  2.526
H13   1.091   -0.788  0.934
H14   0.539   1.114   3.081
H15   0.661   2.854   1.479
H16   2.103   0.834   -0.310
H17   1.962   2.559   -0.563
H18   0.672   1.452   -2.269
H19   -0.458  2.252   -1.183
H20   -2.017  0.949   0.153
H21   -3.033  -1.240  0.683
H22   -2.006  -3.324  -0.169
H23   0.024   -3.202  -1.582
H24   1.029   -1.011  -2.113

Bonds of each atom but hydrogen, with their lengths:
N1: C2 1.394, H12 1.005, H13 1.008
C2: N1 1.394, C3 1.339, H14 1.082
C3: C2 1.339, C4 1.500, H15 1.082
C4: C3 1.500, C5 1.541, H16 1.094, H17 1.091
C5: C4 1.541, C6 1.501, H18 1.091, H19 1.091
C6: C5 1.501, C7 1.395, C11 1.397
C7: C6 1.395, C8 1.391, H20 1.081
C8: C7 1.391, C9 1.390, H21 1.081
C9: C8 1.390, C10 1.393, H22 1.081
C10: C9 1.393, C11 1.390, H23 1.081
C11: C6 1.397, C10 1.390, H24 1.083

Double bond: C2=C3
Aromatic bonds: C6:C7, C6:C11, C7:C8, C8:C9, C9:C10, C10:C11

C2=C3 Z: N1 and C4 on the same side

SMILES: N/C=C\CCc1ccccc1